Computed isomers of C12H14O (isolated molecules, 298.15 K, machine-learned potential, ±1 kJ/mol):

isomer: enthalpy above the lowest of these (kJ/mol)
- C=CC/C(O)=C\c1ccc(C)cc1: 7.0
- C=CC/C(O)=C/c1ccc(C)cc1: 0.0